# Reaction enthalpies from bond strengths (computed, isolated molecules, 298.15 K, bond dissociation enthalpies in kcal/mol, machine-learned potential, ±0.6 kcal/mol)

O=C(O)CNC(=O)C(C[N+](=O)[O-])C(F)(F)F + O (water) -> O=C(O)O + CNC(=O)C(C[N+](=O)[O-])C(F)(F)F; broken C-C in O=C(O)CNC(=O)C(C[N+](=O)[O-])C(F)(F)F 86.7, O-H in O (water) 118.6; formed C-O in O=C(O)O 111.2, C-H in CNC(=O)C(C[N+](=O)[O-])C(F)(F)F 94.5; ΔH 205.3 - 205.7 = -0.4 kcal/mol

O=CCC(O)C(=O)NCCO + C (methane) -> CO (methanol) + CCNC(=O)C(O)CC=O; broken O-C in O=CCC(O)C(=O)NCCO 97.1, C-H in C (methane) 104.7; formed O-C in CO (methanol) 91.8, C-H in CCNC(=O)C(O)CC=O 102.5; ΔH 201.8 - 194.3 = 7.5 kcal/mol